## Calculated conformers (isolated molecules, atoms numbered as in the SMILES, hydrogens last, from a machine-learned potential, ±0.004 eV)

### CC#CCC(=O)[C@H](O)[S@@](C)=O

conformer,shape,energy above the lowest (eV)
1,C3-C4-C5-O6 -117°; C4-C5-C7-O8 -167°; C5-C7-O8-H18 -14°; C5-C7-S9-C10 -174°; hydrogen bond O8-H···O6 2.01 Å,0.000
2,C3-C4-C5-O6 -112°; C4-C5-C7-O8 -167°; C5-C7-O8-H18 -13°; C5-C7-S9-C10 -175°; hydrogen bond O8-H···O6 2.00 Å,0.000
3,C3-C4-C5-O6 4°; C4-C5-C7-O8 -168°; C5-C7-O8-H18 -12°; C5-C7-S9-C10 -177°; hydrogen bond O8-H···O6 1.97 Å,0.027
4,C3-C4-C5-O6 5°; C4-C5-C7-O8 -168°; C5-C7-O8-H18 -12°; C5-C7-S9-C10 -176°; hydrogen bond O8-H···O6 1.98 Å,0.028
5,C3-C4-C5-O6 -97°; C4-C5-C7-O8 -9°; C5-C7-O8-H18 -155°; C5-C7-S9-C10 50°; hydrogen bond O8-H···O11 1.94 Å,0.063

### CC#CCC(=O)[C@H](O)SC

conformer,shape,energy above the lowest (eV)
1,C3-C4-C5-O6 -153°; C4-C5-C7-O8 -169°; C5-C7-O8-H17 -14°; C5-C7-S9-C10 66°; hydrogen bond O8-H···O6 2.01 Å,0.000
2,C3-C4-C5-O6 -139°; C4-C5-C7-O8 -170°; C5-C7-O8-H17 -22°; C5-C7-S9-C10 -174°; hydrogen bond O8-H···O6 2.06 Å,0.053
3,C3-C4-C5-O6 -139°; C4-C5-C7-O8 -169°; C5-C7-O8-H17 -23°; C5-C7-S9-C10 -173°; hydrogen bond O8-H···O6 2.08 Å,0.054
4,C3-C4-C5-O6 -140°; C4-C5-C7-O8 -170°; C5-C7-O8-H17 -23°; C5-C7-S9-C10 -173°; hydrogen bond O8-H···O6 2.07 Å,0.054
5,C3-C4-C5-O6 -24°; C4-C5-C7-O8 -173°; C5-C7-O8-H17 -8°; C5-C7-S9-C10 62°; hydrogen bond O8-H···O6 1.98 Å,0.062